Calculated geometry (isolated molecules, Å, at the energy minimum):

22
C8H9FN2O2
H 1.67 2.46 0.48
C -0.51 -1.59 -0.06
N 1.67 -1.73 -2.96
C -1.77 -0.78 1.94
H 0.31 2.92 -0.58
H 0.47 -2.97 -1.97
F -0.92 -2.85 -0.11
H -1.72 1.16 2.77
O -0.18 1.72 1.03
O 2.14 -0.41 -2.97
C -0.11 0.53 0.39
H -2.82 -0.06 3.62
H 2.72 -0.42 -3.73
N 0.38 -1.14 -1.00
C 0.61 2.74 0.46
H 1.30 0.78 -1.32
H 0.45 3.63 1.05
C 0.63 0.21 -0.71
C -2.12 0.16 2.82
H -2.20 -1.78 2.04
C -0.85 -0.62 0.83
C 0.85 -1.96 -2.01

Structure: C=Cc1c(OC)cn(/C=N\O)c1F

35
C15H13FN2O3S
C -0.57 2.61 -2.43
H 1.58 1.94 3.83
C -2.53 0.46 -1.43
F -3.22 1.56 -1.80
H 0.08 0.90 -3.46
C 1.78 0.43 0.27
C 1.51 -1.85 1.86
S 1.10 -1.22 -1.74
C -0.60 -0.90 -1.39
C -1.21 0.29 -1.81
C 1.43 -1.24 3.30
N 1.92 0.04 -1.07
C 1.62 1.48 2.86
C -0.52 1.30 -2.65
H 2.26 -1.49 3.95
H -3.16 -2.36 0.30
C -1.28 -1.84 -0.63
H 1.98 0.84 -1.69
O 1.46 -2.41 -1.04
C 1.61 -0.42 1.36
H -0.77 -2.74 -0.33
H -4.81 0.59 -0.72
H -1.13 3.04 -1.61
C 1.78 2.24 1.70
O 1.33 -1.09 -3.14
H 0.49 -1.42 3.82
C 1.54 0.12 2.63
O -4.53 -0.25 -0.35
N 1.85 1.75 0.46
C -3.24 -0.47 -0.68
H 0.62 -2.39 1.54
H 1.86 3.32 1.77
H -0.04 3.29 -3.08
H 2.39 -2.47 1.66
C -2.61 -1.64 -0.28

Structure: C=Cc1c(S(=O)(=O)Nc2nccc3c2CC3)ccc(O)c1F

28
C10H11N5O2
C -3.85 -2.33 0.12
H 5.49 0.27 1.18
C -0.73 1.60 -0.79
C 1.55 1.22 -0.20
N 5.10 0.72 0.36
C -4.51 -2.66 -1.00
H -1.18 1.87 -1.74
C 3.74 0.91 0.49
H -0.72 0.57 1.75
O 5.44 -0.02 -0.79
O 0.63 1.25 -1.16
H -2.71 -0.33 -1.80
C -1.49 0.48 -0.19
H -2.27 -1.34 2.38
C -2.41 -0.36 -0.77
N -1.39 0.14 1.13
N 1.19 1.46 1.06
N 2.11 1.41 2.02
C -2.21 -0.91 1.40
H -4.05 -2.89 1.03
N 3.36 1.14 1.77
H -4.35 -2.13 -1.93
H 3.14 0.71 -1.58
H 6.05 0.55 -1.26
H -0.70 2.47 -0.14
H -5.22 -3.47 -1.01
C 2.86 0.92 -0.56
C -2.88 -1.26 0.24

Structure: C=Cc1c[nH]c(COc2cc(NO)nnn2)c1

25
C8H10BNO4S
H -4.53 1.66 -0.62
C -0.12 -0.30 1.48
O -3.72 1.38 -0.17
H 0.85 -1.31 4.65
H -2.45 0.51 -2.94
H 3.45 1.09 -1.05
C -0.07 -0.53 2.93
H 1.76 -1.61 3.08
C 0.85 -0.35 -0.73
H 1.90 -0.95 1.03
H -2.14 0.40 1.55
C -0.34 0.11 -1.29
C 0.97 -0.57 0.63
H 2.52 1.48 -2.40
C 0.90 -1.18 3.58
H -0.91 -0.15 3.48
O 1.73 -0.93 -3.08
B -2.80 0.91 -1.05
C -1.44 0.39 -0.47
N 3.04 0.77 -1.91
S 2.24 -0.65 -1.78
H -0.39 0.24 -2.37
O -3.11 0.91 -2.38
C -1.30 0.19 0.91
O 3.12 -1.53 -1.08

Structure: C=Cc1cc(B(O)O)cc(S(N)(=O)=O)c1

22
C8H7BrN4O2
C -1.52 -1.91 -3.24
H -0.49 -3.10 -0.64
C 0.44 1.85 1.80
N -0.24 3.83 1.63
C 1.18 0.55 1.65
N -1.07 3.27 2.38
N 0.76 2.96 1.23
O -0.66 1.91 2.53
H -1.15 0.13 -2.99
H 2.56 1.46 0.65
H 1.17 0.02 2.60
O 2.52 0.78 1.33
C -0.24 -2.08 -0.41
N 0.48 -0.27 0.69
H -1.46 -2.92 -2.85
H 0.01 1.21 -0.79
C 0.34 -1.64 0.74
H -1.96 -1.79 -4.22
Br 0.88 -2.63 2.22
C -0.47 -0.92 -1.23
C -0.01 0.16 -0.53
C -1.07 -0.86 -2.55

Structure: C=Cc1cc(Br)n([C@@H](O)c2nnno2)c1

41
C14H19N5O3
H 1.29 -3.70 1.61
H 3.02 0.20 0.54
C 2.13 -1.16 2.76
H -0.40 -3.92 1.12
H 0.84 -3.58 -0.09
H -1.86 1.63 1.17
H 0.29 2.68 3.99
C 0.94 -0.99 1.88
O -1.46 1.89 3.20
H 1.74 1.52 2.42
C 0.52 -3.35 0.93
H -1.09 -0.93 -6.01
N -1.56 1.02 0.42
C -1.45 0.12 -4.17
C 3.45 -1.02 1.99
H -1.98 1.94 4.00
H 2.10 -2.15 3.22
N -0.77 -1.27 0.44
H -1.22 -1.24 -1.39
N -1.20 -0.98 -3.43
C -1.36 0.04 -5.62
H 0.07 0.93 4.23
C -0.09 1.76 3.53
C 0.27 -1.89 1.10
H 4.29 -1.08 2.69
N 0.32 0.23 1.65
H 2.11 -0.43 3.57
O -2.64 2.50 -0.88
C -1.58 1.06 -6.45
H -1.49 0.93 -7.52
O 3.56 0.23 1.34
C -0.70 -0.01 0.79
H 3.55 -1.84 1.28
H 0.43 2.29 1.53
C -2.00 1.46 -0.82
C -1.70 0.71 -2.05
C 0.67 1.51 2.25
H -1.85 2.04 -6.09
N -1.35 -0.60 -2.17
C -1.79 1.21 -3.34
H -2.06 2.21 -3.61

Structure: C=Cc1cc(C(=O)Nc2nc(C)c(CCO)n2CCO)[nH]n1